Calculated bonds broken and formed (isolated molecules, 298.15 K, bond dissociation enthalpies in kcal/mol, from a machine-learned potential, ±0.5 kcal/mol)

C=CCOC(C=C)C(C)=O + bromine, BrBr → C=CCOC(Br)C=C + CC(=O)Br; broken C-C in C=CCOC(C=C)C(C)=O 64.0, Br-Br in bromine, BrBr 46.0; formed C-Br in C=CCOC(Br)C=C 55.1, C-Br in CC(=O)Br 69.3; ΔH 110.0 - 124.4 = -14.4 kcal/mol